Geometry, calculated (gas phase, Å, at the energy minimum):

**O=Cc1nnn(/C=C/[C@H]2CCC[C@@H]3[C@@H]4CCNCC[C@@H]4[C@H]32)n1, C16H23N5O**

45
O=Cc1nnn(/C=C/[C@H]2CCC[C@@H]3[C@@H]4CCNCC[C@@H]4[C@H]32)n1
C 4.3580 0.4070 -0.2862
H 3.1060 -1.1236 -2.1005
H 4.2434 1.5571 -1.9583
H -1.1105 3.1078 1.1267
H -2.6103 2.2591 1.4501
H 0.6987 2.0124 -0.0080
C 2.0028 -0.0596 0.5289
H -2.9737 0.2118 -1.8922
N -3.5671 -1.5662 -1.0041
N -4.8354 -3.0596 -1.7749
H 3.5437 0.9262 1.6275
H 2.3516 -1.0714 0.7438
C -1.2773 1.2674 0.0435
H 0.9158 0.7957 3.4616
H 5.2667 0.9309 0.0138
C -4.7981 -4.6266 0.1367
H 1.0342 0.3158 -2.8849
H -5.4666 -5.2567 -0.4682
C 1.7222 0.5423 -2.0656
H 1.8316 1.6315 -2.0501
C 3.0964 -0.0646 -2.3730
H -1.5691 1.8539 -0.8322
H 3.2731 -0.0170 -3.4485
C 0.7391 0.3609 1.3255
C -2.0654 -0.0022 0.0383
O -4.4339 -4.9395 1.2425
N 4.2346 0.5727 -1.7258
H -1.4487 0.6353 2.8847
C 3.1940 0.8793 0.5914
H 0.6026 -0.8910 -0.9089
C -0.9299 1.5587 2.6125
H 4.5317 -0.6551 -0.0897
N -4.3003 -1.9047 -2.0639
H -2.0092 -0.6673 0.8912
C 1.1135 0.0639 -0.7590
C 0.5780 1.2560 2.5315
C -2.8331 -0.3579 -0.9873
C -1.5368 2.1184 1.3126
H -1.1308 2.2685 3.4162
C 0.2247 1.0256 0.0559
H 0.1661 -0.5559 1.4987
H 2.9160 1.8998 0.3120
C -4.3977 -3.3747 -0.5354
H 1.1428 2.1828 2.3957
N -3.5936 -2.4474 -0.0248

Rotational constants (GHz): 0.447, 0.130, 0.119

**O=Cc1nnnc(COCn2cnc(/C=N\O)c2)c1[N+](=O)[O-], C10H9N7O5**

31
O=Cc1nnnc(COCn2cnc(/C=N\O)c2)c1[N+](=O)[O-]
C -2.5054 2.2448 0.8174
O -1.1754 0.1937 2.8268
C 0.4505 -1.4173 -1.0745
N -0.3285 1.0181 2.5494
N 0.3450 2.1418 -1.4117
H -1.1724 -2.1337 1.6238
N -0.9143 -0.4744 -3.7679
C -0.8807 -1.8676 0.6224
O 1.7830 -0.7626 1.9028
H -3.2399 2.3377 0.0062
O 0.4113 1.6000 3.3260
C 2.2208 0.3733 1.1830
N 0.4325 -1.8085 0.2439
C -0.1333 1.3510 1.1347
H -2.5596 -0.8382 -2.7097
C 1.5727 -1.9124 1.1195
O 0.4806 -0.5184 -3.6593
O -2.7610 2.4404 1.9766
C 1.0829 1.1096 0.5221
H 2.4474 -2.1267 0.5029
H 2.9435 0.1105 0.4073
H 1.3612 -1.2861 -1.6264
C -1.1214 1.9112 0.3507
C -1.4789 -0.8493 -2.6811
H 1.4062 -2.7173 1.8290
N -1.6876 -1.5496 -0.3529
N 1.2969 1.5381 -0.7263
C -0.8666 -1.2596 -1.4330
N -0.8664 2.2740 -0.9114
H 2.6976 1.0278 1.9104
H 0.7594 -0.1503 -4.5006

Rotational constants (GHz): 0.428, 0.293, 0.248

**O=Cc1nscc1C(=O)O, C5H3NO3S**

13
O=Cc1nscc1C(=O)O
H -0.5561 -1.9033 2.1757
C 0.4346 -0.3267 -1.8327
S 0.3969 -2.0133 -1.7920
O 0.3495 2.3851 -1.3469
N 0.0150 -2.1305 -0.2114
O -0.5594 0.0985 2.4187
H -0.3187 1.4485 1.4515
C -0.4280 -0.9035 1.7439
H 0.6549 0.2557 -2.7124
C 0.1186 1.6691 -0.4078
C 0.1440 0.1764 -0.5874
C -0.0890 -0.9129 0.3093
O -0.1624 2.1570 0.7914

Rotational constants (GHz): 1.678, 1.105, 0.666

**O=Cc1occ(N[C@H]2C[C@H](Nc3nscc3C(=O)O)S2)c1Br, C12H10BrN3O4S2**

32
O=Cc1occ(N[C@H]2C[C@H](Nc3nscc3C(=O)O)S2)c1Br
C 4.3804 0.1154 0.8521
C -3.9388 1.4059 -1.9089
C -2.6532 -0.1847 -0.8460
H -0.3122 -1.7824 -1.6315
C -3.9819 0.3245 -1.0662
O -6.3064 0.4153 -0.8102
C 4.7614 1.3751 1.2249
C -5.1828 -0.2273 -0.4469
O 3.7125 2.2192 1.0961
C 6.0382 1.8874 1.7009
O -5.1923 -1.1639 0.3226
N -2.4114 -1.2789 -0.0715
C 0.8566 -0.6112 -0.1683
H -7.0300 -0.0215 -0.3436
N -1.6892 0.4676 -1.4707
H 0.5538 -2.7395 -0.4149
Br 5.4127 -1.4320 0.8455
S -2.3391 1.7060 -2.3454
H -1.2868 -2.5373 1.0365
C 2.6563 1.4877 0.6534
C -1.1246 -1.6516 0.4307
O 6.2388 3.0443 1.9958
C 3.0101 0.1802 0.4707
H -4.7702 1.9977 -2.2532
S -0.1669 -0.3758 1.3811
C 0.0135 -1.8102 -0.5950
H 0.7194 0.2526 -0.8121
H 6.8261 1.1216 1.7731
N 2.2470 -0.8718 -0.0163
H -3.2204 -1.5880 0.4469
H 2.4472 -1.7427 0.4570
H 1.7324 2.0184 0.5134

Rotational constants (GHz): 0.479, 0.073, 0.068

**O=Cc1occ(N[C@H]2C[C@@H](Nc3nscc3C(=O)O)S2)c1Br, C12H10BrN3O4S2**

32
O=Cc1occ(N[C@H]2C[C@@H](Nc3nscc3C(=O)O)S2)c1Br
H -1.9282 0.4011 2.2276
C 4.6467 1.0695 2.1538
H -3.8232 1.1886 -4.9886
N -2.7201 -2.6835 -1.2705
H -1.9505 -1.6860 0.8526
C 6.0492 1.4477 2.2402
H -4.0989 -2.3613 -4.5021
H 0.9137 1.8274 1.1387
N 1.0777 1.0967 1.8182
C -3.2824 0.2321 -3.4863
C -3.6631 -2.2637 -3.5218
C -3.2447 -1.1084 -2.9099
O -2.8366 1.2232 -2.9502
C 3.0248 -0.4032 2.1892
O -3.8618 0.2683 -4.6992
C 2.4250 0.8042 1.9637
S 0.3228 -1.1035 0.1818
C -2.7175 -1.4073 -1.6072
C 0.1973 -0.0125 1.6948
S -3.3769 -3.5694 -2.4949
C -1.2520 0.3397 1.3767
H 0.3008 -0.6372 2.5807
H 2.6437 -1.4041 2.2745
H -2.0874 0.4461 -1.1820
Br 3.2658 3.5697 1.6272
H 6.7293 0.6021 2.4319
N -2.2693 -0.4467 -0.7447
O 4.3686 -0.2521 2.3193
H -1.2800 1.2883 0.8375
C -1.5095 -0.8046 0.3984
C 3.4857 1.7551 1.9348
O 6.4508 2.5836 2.1157

Rotational constants (GHz): 0.429, 0.070, 0.064

**O=Cc1onc([C@H](O)Cl)c1C(F)(F)F, C6H3ClF3NO3**

17
O=Cc1onc([C@H](O)Cl)c1C(F)(F)F
O -1.4058 0.6239 -1.4272
N -1.8711 0.1191 -0.2332
H 1.7273 1.0084 -2.5971
F 2.5617 -0.5064 -0.8767
H -2.9113 -0.4592 1.6841
C -1.0320 -0.7842 1.8412
H -0.4162 -1.6574 2.0221
C 1.7802 -0.2161 0.1697
C 0.6326 1.0606 -2.6407
Cl -0.4036 0.4724 2.9912
F 2.3099 0.8447 0.7751
C -0.0688 0.5602 -1.4337
C -0.8228 -0.2317 0.4632
O 0.0366 1.4948 -3.5929
F 1.8442 -1.2427 1.0196
O -2.3347 -1.1130 2.0958
C 0.3737 0.0265 -0.2605

Rotational constants (GHz): 0.835, 0.502, 0.361